Computed reaction energies (isolated molecules, 298.15 K, ±0.9 kcal/mol)

reaction: type, heat of reaction (kcal/mol), ΔG (kcal/mol), log10 K
O=C1NCC1C(F)(F)F + chlorine (ClCl) -> O=C1NCC1(Cl)C(F)(F)F + hydrogen chloride (Cl): chlorination of a saturated carbon, -23.8, -23.0, 16.9
O=C1NCC1C(F)(F)F + chlorine (ClCl) -> O=C1NC(Cl)C1C(F)(F)F + hydrogen chloride (Cl): chlorination of a saturated carbon, -29.5, -28.9, 21.2
O=C1NCC1C(F)(F)F + methane (C) -> CC1CNC1=O + fluoroform (FC(F)F): exchange of groups with methane, 5.4, 3.6, -2.6
FC(F)(F)c1nccc(-c2ccccc2)n1 + nitric acid (O[N+](=O)[O-]) -> O=[N+]([O-])c1ccc(-c2ccnc(C(F)(F)F)n2)cc1 + water (O): nitration of the aromatic ring with nitric acid, -29.0, -27.6, 20.2
FC(F)(F)c1nccc(-c2ccccc2)n1 + chlorine (ClCl) -> FC(F)(F)c1nc(Cl)cc(-c2ccccc2)n1 + hydrogen chloride (Cl): chlorination of the aromatic ring, -30.0, -29.4, 21.6
FC(F)(F)c1nccc(-c2ccccc2)n1 + nitric acid (O[N+](=O)[O-]) -> O=[N+]([O-])c1cc(-c2ccccc2)nc(C(F)(F)F)n1 + water (O): nitration of the aromatic ring with nitric acid, -25.2, -23.8, 17.5
FC(F)(F)c1nccc(-c2ccccc2)n1 + methane (C) -> Cc1nccc(-c2ccccc2)n1 + fluoroform (FC(F)F): exchange of groups with methane, -0.8, -3.4, 2.5